Computed proton affinities (gas phase, 298.15 K, from a machine-learned potential, ±0.6 kcal/mol):

CC(=O)c1cccc(NC(=O)CC2CC2)c1

| ion formed | atom | proton affinity (kcal/mol) |
| --- | --- | --- |
| CC(=O)c1cccc(NC(=[OH+])CC2CC2)c1 | O | 215.4 |
| CC(=[OH+])c1cccc(NC(=O)CC2CC2)c1 | O | 208.3 |

CC(=O)c1cccc(NC(=O)CC=O)c1

| ion formed | atom | proton affinity (kcal/mol) |
| --- | --- | --- |
| CC(=O)c1cccc(NC(=[OH+])CC=O)c1 | O | 211.3 |
| CC(=[OH+])c1cccc(NC(=O)CC=O)c1 | O | 209.9 |

CC(=O)c1cccc(NC(=O)CN(C)C)c1

| ion formed | atom | proton affinity (kcal/mol) |
| --- | --- | --- |
| CC(=O)c1cccc(NC(=O)C[NH+](C)C)c1 | N | 225.7 |
| CC(=[OH+])c1cccc(NC(=O)CN(C)C)c1 | O | 211.3 |

CC(=O)c1cccc(NC(=O)CN)c1

| ion formed | atom | proton affinity (kcal/mol) |
| --- | --- | --- |
| CC(=O)c1cccc(NC(=O)C[NH3+])c1 | N | 217.8 |
| CC(=O)c1cccc(NC(=[OH+])CN)c1 | O | 217.2 |
| CC(=[OH+])c1cccc(NC(=O)CN)c1 | O | 211.5 |